Conformers of C=CC[Si](C)(C)[C@@H]1CC[C@H](NC)C1, calculated (gas phase, atoms numbered as in the SMILES, hydrogens last, machine-learned potential, ±0.1 kcal/mol)

conformer	shape	relative energy (kcal/mol)
1	C1-C2-C3-Si4 102°; C2-C3-Si4-C5 175°; C3-Si4-C7-C8 51°; C9-C10-N11-C12 171°	0.00
2	C1-C2-C3-Si4 103°; C2-C3-Si4-C5 173°; C3-Si4-C7-C8 179°; C9-C10-N11-C12 172°	1.00
3	C1-C2-C3-Si4 -102°; C2-C3-Si4-C5 69°; C3-Si4-C7-C8 60°; C9-C10-N11-C12 174°	1.16
4	C1-C2-C3-Si4 104°; C2-C3-Si4-C5 57°; C3-Si4-C7-C8 56°; C9-C10-N11-C12 174°	1.16
5	C1-C2-C3-Si4 102°; C2-C3-Si4-C5 55°; C3-Si4-C7-C8 -61°; C9-C10-N11-C12 173°	1.16